A distorted molecule: calculated forces (eV/Å, ±0.009) and positions (Å); atoms in the order of the SMILES, hydrogens last

CS/C=C/P(C)C

Energy above the relaxed shape: 4.197 eV

{"atoms": ["C", "S", "C", "C", "P", "C", "C", "H", "H", "H", "H", "H", "H", "H", "H", "H", "H", "H"],
 "forces": [[-1.92, 11.898, 16.831], [-0.205, -0.801, -0.023], [4.56, 5.022, -2.875], [-0.483, -4.374, 7.032], [-3.049, -2.161, -2.59], [-0.43, 4.331, -1.009], [-4.765, 6.114, 7.881], [0.489, -10.62, -14.691], [0.429, -1.05, -0.95], [0.706, -0.173, -0.678], [-0.796, 0.529, -1.487], [-0.63, 0.135, -1.608], [0.308, -2.929, -0.213], [0.576, -0.853, 1.761], [0.324, -0.292, -0.167], [-0.575, -1.041, -0.984], [6.825, -2.956, -6.254], [-1.364, -0.78, 0.024]],
 "positions": [[2.942, 2.329, -1.405], [2.418, 1.438, 0.139], [0.846, 0.726, -0.306], [0.158, -0.145, 0.252], [-1.425, -0.585, -0.191], [-2.488, -0.468, 1.301], [-1.266, -2.557, -0.208], [2.955, 1.825, -2.073], [2.286, 3.24, -1.375], [3.859, 2.72, -0.992], [0.524, 1.224, -1.165], [0.584, -0.506, 1.275], [-2.593, 0.743, 1.483], [-2.025, -0.89, 2.127], [-3.518, -0.793, 1.149], [-0.905, -2.582, 0.86], [-0.616, -2.835, -0.787], [-2.222, -2.931, -0.389]]}